Geometry (calculated, isolated molecules, Å, at the energy minimum)

23
C8H8O6S
C 0.85 -0.63 -1.08
O 0.81 2.76 0.21
S -0.67 -3.24 2.31
C -0.79 -1.74 0.26
H -2.51 -0.61 0.85
O 0.52 1.63 -1.73
O -1.15 -2.01 3.18
H 1.78 -0.62 -1.62
H 0.99 -2.69 -0.45
C -1.13 0.55 -0.34
C 0.08 0.52 -1.02
H 1.61 4.69 -1.30
O 0.74 -3.20 2.25
H -0.42 -1.38 3.24
H 0.50 4.10 -2.56
C 0.41 -1.78 -0.43
H 2.15 3.49 -2.50
C -1.57 -0.59 0.31
C 0.87 2.73 -0.99
C 1.32 3.83 -1.89
O -1.28 -2.89 0.89
O -1.39 -4.37 2.74
H -1.71 1.46 -0.32
SMILES: CC(=O)Oc1ccc(OS(=O)(=O)O)cc1

20
C9H10O
C -0.02 1.33 -0.66
C -2.37 2.23 -0.83
H -2.87 -0.11 0.47
C -1.39 1.18 -0.40
C -0.91 -0.97 0.62
H -2.73 2.02 -1.84
C 0.89 0.34 -0.29
C -1.81 0.02 0.25
H -3.23 2.25 -0.17
C 2.86 -1.72 0.50
C 1.39 -1.89 0.77
O 0.98 -2.89 1.33
H 3.39 -2.59 0.88
H 1.94 0.49 -0.50
H -1.24 -1.86 1.12
H 3.24 -0.82 0.98
C 0.45 -0.81 0.35
H -1.92 3.21 -0.84
H 3.04 -1.62 -0.58
H 0.33 2.22 -1.16
SMILES: CC(=O)c1ccc(C)cc1

23
C10H10O3
C -1.58 -0.46 -0.01
H -2.66 -0.56 0.03
C 0.47 -0.23 -1.25
C 0.52 -0.34 1.16
C -0.92 -0.35 -1.22
C 1.07 1.34 -3.07
H -0.13 -1.40 3.79
H -1.56 -0.70 4.59
C 1.18 -0.22 -0.06
H 1.85 3.02 -2.85
H -0.31 0.35 3.88
H 2.26 -0.12 -0.08
C -0.87 -0.46 1.19
H -1.47 -0.34 -2.15
H 2.24 -0.34 -2.47
H 0.73 -0.72 -3.33
O 0.23 1.74 -3.82
C -0.86 -0.59 3.77
C 1.19 -0.08 -2.58
C -1.63 -0.60 2.47
O -2.84 -0.70 2.46
H 1.09 -0.33 2.07
O 2.02 2.13 -2.53
SMILES: CC(=O)c1ccc(CC(=O)O)cc1

17
C8H7ClO
H 0.54 2.53 -1.37
H -1.30 0.03 2.04
H -0.83 1.78 -2.19
C -0.05 -1.67 1.62
Cl 1.54 -3.77 1.03
H -0.30 -2.21 2.52
H -1.06 3.31 -1.31
C 1.18 -1.56 -0.47
H 1.87 -2.01 -1.16
C 0.84 -2.22 0.70
O -1.65 2.08 0.77
C -0.54 2.35 -1.31
C 0.62 -0.31 -0.72
C -0.89 1.61 -0.05
C -0.27 0.27 0.18
H 0.89 0.21 -1.63
C -0.60 -0.43 1.35
SMILES: CC(=O)c1ccc(Cl)cc1

28
C14H12O2
H 2.95 0.03 1.37
H -0.61 2.78 1.57
H 0.40 -3.86 3.07
C 0.33 -1.78 2.55
C 2.41 -0.84 1.74
H -1.71 3.54 -0.55
H 2.79 -4.12 2.48
C -2.07 1.29 -4.02
C -0.12 0.86 0.77
H -0.71 -1.64 2.80
C -0.17 0.00 -0.32
C -1.27 2.56 -0.47
H -2.57 1.81 -4.83
C -0.78 0.44 -1.49
H -1.07 1.00 -4.34
C 1.07 -0.71 2.07
H -2.62 0.38 -3.77
O -2.47 3.33 -2.87
C 3.02 -2.07 1.89
H 0.26 -0.99 -0.26
H 4.07 -2.18 1.63
C -1.34 1.71 -1.58
C -0.67 2.14 0.70
H -0.82 -0.24 -2.33
C 0.96 -3.02 2.70
O 0.46 0.53 1.97
C -2.00 2.21 -2.82
C 2.30 -3.16 2.36
SMILES: CC(=O)c1ccc(Oc2ccccc2)cc1

27
C11H14O2
C -1.33 1.46 -0.93
H -1.01 -2.36 1.33
C 0.13 2.07 0.89
H -0.20 -3.63 0.38
C 0.13 -0.21 0.07
C -0.55 -2.59 0.36
C 0.63 -1.65 0.09
H -1.31 -2.51 -0.41
H 1.62 -3.03 -1.26
C -0.84 2.42 -0.04
C 1.26 -2.00 -1.26
H 2.56 -1.25 1.02
C 0.61 0.77 0.94
H 1.36 0.52 1.68
O -0.94 4.69 0.68
H -2.49 4.98 -0.92
O -2.26 4.05 -1.01
H 0.50 2.82 1.57
H -1.23 -0.57 -1.56
H 0.54 -1.90 -2.07
H 2.01 -2.92 1.15
C -0.84 0.16 -0.87
H 2.10 -1.34 -1.48
C 1.68 -1.88 1.18
C -1.32 3.82 -0.06
H -2.08 1.73 -1.65
H 1.29 -1.68 2.17
SMILES: CC(C)(C)c1ccc(C(=O)O)cc1